Computed conformers (isolated molecules, atoms numbered as in the SMILES, hydrogens last, ±0.004 eV)

CCc1ccccc1/C(C)=N/c1cnnnc1

{"conformer": "1", "shape": "C1-C2-C3-C4 84°; C7-C8-C9-C10 35°; C9-N11-C12-C13 107°", "delta_e_ev": 0.000}
{"conformer": "2", "shape": "C1-C2-C3-C4 108°; C7-C8-C9-C10 132°; C9-N11-C12-C13 -102°", "delta_e_ev": 0.041}
{"conformer": "3", "shape": "C1-C2-C3-C4 -13°; C7-C8-C9-C10 34°; C9-N11-C12-C13 104°", "delta_e_ev": 0.051}
{"conformer": "4", "shape": "C1-C2-C3-C4 -18°; C7-C8-C9-C10 -128°; C9-N11-C12-C13 103°", "delta_e_ev": 0.079}

CCc1ccccc1/C(C)=N\c1cnnnc1

{"conformer": "1", "shape": "C1-C2-C3-C4 55°; C7-C8-C9-C10 64°; C9-N11-C12-C13 54°", "delta_e_ev": 0.000}
{"conformer": "2", "shape": "C1-C2-C3-C4 -66°; C7-C8-C9-C10 67°; C9-N11-C12-C13 -125°", "delta_e_ev": 0.004}
{"conformer": "3", "shape": "C1-C2-C3-C4 70°; C7-C8-C9-C10 -105°; C9-N11-C12-C13 -119°", "delta_e_ev": 0.015}
{"conformer": "4", "shape": "C1-C2-C3-C4 113°; C7-C8-C9-C10 122°; C9-N11-C12-C13 129°", "delta_e_ev": 0.059}

C#CC/C(=C/C1CC1)C1CC1

{"conformer": "1", "shape": "C2-C3-C4-C5 -120°; C4-C5-C6-C7 -154°; C3-C4-C9-C10 64°", "delta_e_ev": 0.000}
{"conformer": "2", "shape": "C2-C3-C4-C5 106°; C4-C5-C6-C7 -153°; C3-C4-C9-C10 65°", "delta_e_ev": 0.037}
{"conformer": "3", "shape": "C2-C3-C4-C5 121°; C4-C5-C6-C7 117°; C3-C4-C9-C10 -68°", "delta_e_ev": 0.078}

Brc1cc(Oc2ccccc2)n[nH]1

{"conformer": "1", "shape": "C3-C4-O5-C6 -169°; C4-O5-C6-C7 51°", "delta_e_ev": 0.000}
{"conformer": "2", "shape": "C3-C4-O5-C6 -1°; C4-O5-C6-C7 93°", "delta_e_ev": 0.021}

COc1ccc(C[C@@H](OC(C)=O)C2CCC2)cc1

{"conformer": "1", "shape": "C1-O2-C3-C4 -179°; C5-C6-C7-C8 -69°; C6-C7-C8-O9 170°; C7-C8-O9-C10 -82°; C8-O9-C10-C11 179°", "delta_e_ev": 0.000}
{"conformer": "2", "shape": "C1-O2-C3-C4 0°; C5-C6-C7-C8 -71°; C6-C7-C8-O9 177°; C7-C8-O9-C10 -84°; C8-O9-C10-C11 178°", "delta_e_ev": 0.001}
{"conformer": "3", "shape": "C1-O2-C3-C4 180°; C5-C6-C7-C8 83°; C6-C7-C8-O9 64°; C7-C8-O9-C10 -133°; C8-O9-C10-C11 174°", "delta_e_ev": 0.007}
{"conformer": "4", "shape": "C1-O2-C3-C4 180°; C5-C6-C7-C8 -132°; C6-C7-C8-O9 58°; C7-C8-O9-C10 -123°; C8-O9-C10-C11 176°", "delta_e_ev": 0.025}
{"conformer": "5", "shape": "C1-O2-C3-C4 -1°; C5-C6-C7-C8 -97°; C6-C7-C8-O9 64°; C7-C8-O9-C10 -122°; C8-O9-C10-C11 174°", "delta_e_ev": 0.031}

Cc1ccc(C(=O)CCC(=O)CF)cc1

{"conformer": "1", "shape": "C4-C5-C6-O7 2°; C5-C6-C8-C9 178°; C6-C8-C9-C10 65°; C8-C9-C10-O11 30°; C9-C10-C12-F13 -20°", "delta_e_ev": 0.000}
{"conformer": "2", "shape": "C4-C5-C6-O7 179°; C5-C6-C8-C9 179°; C6-C8-C9-C10 -66°; C8-C9-C10-O11 -25°; C9-C10-C12-F13 17°", "delta_e_ev": 0.000}
{"conformer": "3", "shape": "C4-C5-C6-O7 -1°; C5-C6-C8-C9 -180°; C6-C8-C9-C10 -65°; C8-C9-C10-O11 -41°; C9-C10-C12-F13 174°", "delta_e_ev": 0.047}
{"conformer": "4", "shape": "C4-C5-C6-O7 0°; C5-C6-C8-C9 179°; C6-C8-C9-C10 -180°; C8-C9-C10-O11 0°; C9-C10-C12-F13 0°", "delta_e_ev": 0.050}